# Reaction thermochemistry, calculated (gas phase, 298.15 K, ±5 kJ/mol)

reaction	type	reaction enthalpy (kJ/mol)
CC(C)N(c1ccccc1)S(=O)(=O)C1CCC(CNCCO)C1 + chlorine (ClCl) -> CC(C)N(c1ccc(Cl)cc1)S(=O)(=O)C1CCC(CNCCO)C1 + hydrogen chloride (Cl)	chlorination of the aromatic ring	-116
CC(C)N(c1ccccc1)S(=O)(=O)C1CCC(CNCCO)C1 + nitric acid (O[N+](=O)[O-]) -> CC(C)N(c1cccc([N+](=O)[O-])c1)S(=O)(=O)C1CCC(CNCCO)C1 + water (O)	nitration of the aromatic ring with nitric acid	-119
CC(C)N(c1ccccc1)S(=O)(=O)C1CCC(CNCCO)C1 + methane (C) -> ethane (CC) + CCN(c1ccccc1)S(=O)(=O)C1CCC(CNCCO)C1	exchange of groups with methane	15
CC(C)N(c1ccccc1)S(=O)(=O)C1CCC(CNCCO)C1 + chlorine (ClCl) -> CC(C)N(c1ccccc1)S(=O)(=O)C1CCC(C(Cl)NCCO)C1 + hydrogen chloride (Cl)	chlorination of a saturated carbon	-148
CC(C)N(c1ccccc1)S(=O)(=O)C1CCC(CNCCO)C1 -> C=CNCC1CCC(S(=O)(=O)N(c2ccccc2)C(C)C)C1 + water (O)	loss of water	26
CC(C)N(c1ccccc1)S(=O)(=O)C1CCC(CNCCO)C1 + chlorine (ClCl) -> CC(C)N(c1ccccc1)S(=O)(=O)C1CC(Cl)C(CNCCO)C1 + hydrogen chloride (Cl)	chlorination of a saturated carbon	-131
CC(C)N(c1ccccc1)S(=O)(=O)C1CCC(CNCCO)C1 -> CC(C)N(c1ccccc1)S(=O)(=O)C1CCC(CNCC=O)C1 + hydrogen ([H][H])	loss of hydrogen from the alcohol	81
CC(C)N(c1ccccc1)S(=O)(=O)C1CCC(CNCCO)C1 + chlorine (ClCl) -> CC(C)N(c1ccccc1Cl)S(=O)(=O)C1CCC(CNCCO)C1 + hydrogen chloride (Cl)	chlorination of the aromatic ring	-113